Tautomeric equilibria (calculated, isolated molecules, 298.15 K, machine-learned potential, ±0.4 kcal/mol)

tautomer A     tautomer B     ΔH (A to B) (kcal/mol)  ΔG (A to B) (kcal/mol)
C#CC=C(O)CC=O  C#CCC(=O)C=CO  -7.2                    -6.2
C#CCC(=O)CC=O  C#CCC(=O)C=CO  -4.2                    -3.1
C#CC=C(O)C=CO  C#CCC(=O)C=CO  -10.6                   -10.3
C#CCC(O)=CC=O  C#CCC(=O)C=CO  -0.2                    -0.3